Isomers of C14H14N4O6 (calculated, isolated molecules, 298.15 K, ±4 kJ/mol)

isomer	relative enthalpy (kJ/mol)
O=C(O)[C@@H]1[C@@H]2Cc3nocc3[C@@H]2[C@@H](OCc2ncc[nH]2)[C@H]1[N+](=O)[O-]	340
O=CN1CC[C@@H](C(=O)Oc2cc3ccc(C(=O)O)nc3[nH]2)[C@@H]1NO	0